## Bond dissociation enthalpies of OC=CC1CCC1, calculated (gas phase, 298.15 K, from a machine-learned potential, ±0.4 kcal/mol)

bond: radicals formed, bond dissociation enthalpy (kcal/mol)
O-H: [O]C=CC1CCC1 + hydrogen atom ([H]), 81.6
C-H: OC=C[C]1CCC1 + hydrogen atom ([H]), 84.1
C-H: OC=CC1[CH]CC1 + hydrogen atom ([H]), 100.9
C-H: OC=CC1C[CH]C1 + hydrogen atom ([H]), 101.0
C-C: [CH]=CO + [CH]1CCC1, 103.0
C-O: hydroxyl radical ([OH]) + [CH]=CC1CCC1, 109.1
C-H: O[C]=CC1CCC1 + hydrogen atom ([H]), 109.4
C-H: OC=[C]C1CCC1 + hydrogen atom ([H]), 109.6